Bond lengths and angles of CN[C@@]12CCC[C@@H]1CC2, calculated (gas phase, atoms numbered as in the SMILES, hydrogens last)

bond	length (Å)
C1-N2	1.457
N2-C3	1.449
C3-C4	1.531
C4-C5	1.531
C5-C6	1.531
C6-C7	1.524
C7-C8	1.548
C8-C9	1.547
C7-C3	1.560
C9-C3	1.560

angle	value (degrees)
C1-N2-C3	112.8
N2-C3-C4	112.0
N2-C3-C7	115.3
N2-C3-C9	118.0
C4-C3-C7	105.4
C4-C3-C9	114.0
C7-C3-C9	89.6
C3-C4-C5	104.8
C4-C5-C6	103.1
C5-C6-C7	103.4
C6-C7-C8	115.2
C6-C7-C3	106.3
C8-C7-C3	89.8
C7-C8-C9	90.5